Computed interaction energies (gas phase, molecules kept rigid in the shapes that they have in contact, zero with the same shapes far apart, ±0.1 kcal/mol):

c1cnc[nH]1 and chlorine (ClCl), N···Cl

distance (Å): interaction energy (kcal/mol)
- 2.16: -2.5
- 2.36: -5.6
- 2.56: -6.3
- 2.76: -5.9
- 2.96: -5.1
- 3.26: -3.8
- 3.56: -2.7
- 4.06: -1.5
- 4.56: -0.9
- 5.56: -0.3
- 6.56: -0.1
- 8.56: 0.0

CC(=O)NCF and N-methylacetamide (CNC(C)=O), H···O

- 1.50: -4.8
- 1.70: -9.8
- 1.90: -10.9
- 2.10: -10.3
- 2.30: -9.2
- 2.60: -7.3
- 2.90: -5.7
- 3.40: -3.8
- 3.90: -2.6
- 4.90: -1.4
- 5.90: -0.8
- 7.90: -0.4

CO[SiH2]C[SiH3] and furan (c1ccoc1), Si···O

- 2.93: -1.9
- 3.13: -4.0
- 3.33: -4.5
- 3.53: -4.2
- 3.73: -3.7
- 4.03: -2.8
- 4.33: -2.0
- 4.83: -1.2
- 5.33: -0.7
- 6.33: -0.3
- 7.33: -0.1
- 9.33: 0.0

C#C/C=C/CO and N-methylacetamide (CNC(C)=O), H···O

- 1.46: -5.3
- 1.66: -10.5
- 1.86: -11.7
- 2.06: -11.1
- 2.26: -9.8
- 2.56: -7.8
- 2.86: -6.1
- 3.36: -4.0
- 3.86: -2.6
- 4.86: -1.2
- 5.86: -0.6
- 7.86: -0.2